Conformers of C[C@@H]1CC[C@@H]2CCN[C@@H]2[C@H]1C(=O)O (calculated, isolated molecules, atoms numbered as in the SMILES, hydrogens last, ±0.1 kcal/mol)

{"conformer": "1", "shape": "C9-C10-C11-O12 123°; C10-C11-O13-H30 13°; C1 on C2 equatorial; C6 on C5 axial; N8 on C9 equatorial; C11 on C10 equatorial; hydrogen bond O13-H···N8 1.78 Å", "energy_above_the_lowest_kcal_per_mol": 0.00}
{"conformer": "2", "shape": "C9-C10-C11-O12 57°; C10-C11-O13-H30 180°; C1 on C2 equatorial; C6 on C5 axial; N8 on C9 equatorial; C11 on C10 equatorial", "energy_above_the_lowest_kcal_per_mol": 1.48}
{"conformer": "3", "shape": "C9-C10-C11-O12 88°; C10-C11-O13-H30 177°; C1 on C2 equatorial; C6 on C5 axial; N8 on C9 equatorial; C11 on C10 equatorial", "energy_above_the_lowest_kcal_per_mol": 1.87}
{"conformer": "4", "shape": "C9-C10-C11-O12 -127°; C10-C11-O13-H30 180°; C1 on C2 equatorial; C6 on C5 axial; N8 on C9 equatorial; C11 on C10 equatorial", "energy_above_the_lowest_kcal_per_mol": 2.23}
{"conformer": "5", "shape": "C9-C10-C11-O12 38°; C10-C11-O13-H30 -179°", "energy_above_the_lowest_kcal_per_mol": 3.67}